Enthalpies of homolysis (computed, gas phase, 298.15 K, machine-learned potential, ±1.9 kJ/mol):

**NCCN=CCC1CC1**

bond: radicals formed; enthalpy of homolysis (kJ/mol)
- C-N: [NH2] (amino radical) + [CH2]CN=CCC1CC1; 366
- C-C: [CH2]N + [CH2]N=CCC1CC1; 303
- C-N: [CH2]CN + [N]=CCC1CC1; 321
- C-C: [CH]=NCCN + [CH2]C1CC1; 367
- C-C: [CH2]C=NCCN + [CH]1CC1; 366
- N-H: [NH]CCN=CCC1CC1 + [H] (hydrogen atom); 422
- C-H: N[CH]CN=CCC1CC1 + [H] (hydrogen atom); 389
- C-H: NC[CH]N=CCC1CC1 + [H] (hydrogen atom); 368
- C-H: NCCN=[C]CC1CC1 + [H] (hydrogen atom); 408
- C-H: NCCN=C[CH]C1CC1 + [H] (hydrogen atom); 357
- C-H: NCCN=CC[C]1CC1 + [H] (hydrogen atom); 446
- C-H: NCCN=CCC1[CH]C1 + [H] (hydrogen atom); 455

**NCCN=CCCO**

- C-N: [NH2] (amino radical) + [CH2]CN=CCCO; 366
- C-C: [CH2]N + [CH2]N=CCCO; 305
- C-N: [CH2]CN + [N]=CCCO; 329
- C-C: [CH]=NCCN + [CH2]CO; 393
- C-C: [CH2]C=NCCN + [CH2]O; 330
- C-O: [CH2]CC=NCCN + [OH] (hydroxyl radical); 410
- N-H: [NH]CCN=CCCO + [H] (hydrogen atom); 421
- C-H: N[CH]CN=CCCO + [H] (hydrogen atom); 388
- C-H: NC[CH]N=CCCO + [H] (hydrogen atom); 370
- C-H: NCCN=[C]CCO + [H] (hydrogen atom); 407
- C-H: NCCN=C[CH]CO + [H] (hydrogen atom); 373
- C-H: NCCN=CC[CH]O + [H] (hydrogen atom); 395
- O-H: NCCN=CCC[O] + [H] (hydrogen atom); 453

**NCCN=CCO**

- C-N: [NH2] (amino radical) + [CH2]CN=CCO; 366
- C-C: [CH2]N + [CH2]N=CCO; 306
- C-N: [CH2]CN + [N]=CCO; 336
- C-C: [CH]=NCCN + [CH2]O; 375
- C-O: [CH2]C=NCCN + [OH] (hydroxyl radical); 356
- N-H: [NH]CCN=CCO + [H] (hydrogen atom); 420
- C-H: N[CH]CN=CCO + [H] (hydrogen atom); 389
- C-H: NC[CH]N=CCO + [H] (hydrogen atom); 372
- C-H: NCCN=[C]CO + [H] (hydrogen atom); 416
- C-H: NCCN=C[CH]O + [H] (hydrogen atom); 332
- O-H: NCCN=CC[O] + [H] (hydrogen atom); 455